## Bonds broken and formed, calculated (gas phase, 298.15 K, bond dissociation enthalpies in kJ/mol, from a machine-learned potential, ±1.9 kJ/mol)

COCNC(N)=S + methane, C → CNC(N)=S + dimethyl ether, COC
Broken: N-C in COCNC(N)=S 343.0, C-H in methane, C 438.0
Formed: N-C in CNC(N)=S 330.3, C-H in dimethyl ether, COC 402.0
ΔH = 781.0 - 732.3 = 48.7 kJ/mol